Computed positions (Å), relaxed molecules. Atoms in the order of the SMILES, hydrogens last

CC(=O)CC#CCC1CC1

atom x y z
C1 0.315 2.631 0.542
C2 -0.883 2.901 -0.325
O3 -1.463 3.962 -0.322
C4 -1.339 1.786 -1.262
C5 -1.220 0.445 -0.697
C6 -1.126 -0.650 -0.197
C7 -0.986 -1.975 0.404
C8 0.453 -2.435 0.534
C9 1.551 -1.460 0.834
C10 1.464 -2.108 -0.522
H11 0.036 1.921 1.321
H12 1.111 2.166 -0.040
H13 0.658 3.557 0.990
H14 -2.362 2.002 -1.561
H15 -0.716 1.862 -2.159
H16 -1.543 -2.694 -0.202
H17 -1.453 -1.966 1.391
H18 0.547 -3.410 0.993
H19 2.340 -1.772 1.501
H20 1.279 -0.417 0.895
H21 2.195 -2.861 -0.774
H22 1.138 -1.486 -1.343

C=CCN(N)C(=O)O

atom x y z
C1 -1.910 1.375 -0.683
C2 -1.434 0.358 0.034
C3 -0.573 -0.727 -0.536
N4 0.791 -0.642 -0.024
N5 1.540 0.504 -0.347
C6 1.054 -1.212 1.218
O7 0.332 -2.031 1.724
O8 2.198 -0.801 1.773
H9 -2.514 2.151 -0.234
H10 -1.728 1.441 -1.749
H11 -1.630 0.298 1.099
H12 -0.529 -0.651 -1.623
H13 -0.948 -1.710 -0.264
H14 1.860 0.421 -1.303
H15 0.950 1.328 -0.278
H16 2.542 -0.103 1.192

C=C/C=C/C(=O)OCP(C)C

atom x y z
C1 3.780 -1.450 -3.346
C2 2.875 -0.690 -2.717
C3 2.047 -1.191 -1.640
C4 1.133 -0.451 -0.994
C5 0.331 -1.042 0.094
O6 0.411 -2.179 0.490
O7 -0.525 -0.133 0.602
C8 -1.358 -0.618 1.669
P9 -2.486 0.688 2.302
C10 -3.214 1.262 0.719
C11 -1.270 2.030 2.596
H12 3.925 -2.485 -3.065
H13 4.388 -1.059 -4.148
H14 2.740 0.345 -3.010
H15 2.174 -2.224 -1.337
H16 0.953 0.586 -1.243
H17 -0.730 -0.981 2.483
H18 -1.945 -1.465 1.311
H19 -2.452 1.520 -0.014
H20 -3.856 0.482 0.311
H21 -3.835 2.135 0.916
H22 -0.620 1.754 3.426
H23 -1.806 2.933 2.878
H24 -0.662 2.231 1.715